**Proton affinities, calculated (gas phase, 298.15 K, ±0.5 kcal/mol)**

CCc1cccnc1N(C)C:

| ion formed | atom | proton affinity (kcal/mol) |
| --- | --- | --- |
| CCc1ccc[nH+]c1N(C)C | N | 233.1 |
| CCc1cccnc1[NH+](C)C | N | 229.6 |

CCc1cccnc1NC(C)=O:

| ion formed | atom | proton affinity (kcal/mol) |
| --- | --- | --- |
| CCc1cccnc1NC(C)=[OH+] | O | 230.0 |

CCc1cccnc1S(C)(=O)=O:

| ion formed | atom | proton affinity (kcal/mol) |
| --- | --- | --- |
| CCc1ccc[nH+]c1S(C)(=O)=O | N | 219.3 |
| CCc1cccnc1S(C)(=O)=[OH+] | O | 204.5 |

CCc1cccnc1[N+](=O)[O-]:

| ion formed | atom | proton affinity (kcal/mol) |
| --- | --- | --- |
| CCc1ccc[nH+]c1[N+](=O)[O-] | N | 212.7 |

CCc1ncccc1C:

| ion formed | atom | proton affinity (kcal/mol) |
| --- | --- | --- |
| CCc1[nH+]cccc1C | N | 231.3 |

CCc1ncccc1C(=O)OC:

| ion formed | atom | proton affinity (kcal/mol) |
| --- | --- | --- |
| CCc1[nH+]cccc1C(=O)OC | N | 227.0 |
| CCc1ncccc1C(=[OH+])OC | O | 201.8 |

CCc1ncccc1C=O:

| ion formed | atom | proton affinity (kcal/mol) |
| --- | --- | --- |
| CCc1[nH+]cccc1C=O | N | 222.7 |
| CCc1ncccc1C=[OH+] | O | 198.2 |

CCc1ncccc1Cc1ccccc1:

| ion formed | atom | proton affinity (kcal/mol) |
| --- | --- | --- |
| CCc1[nH+]cccc1Cc1ccccc1 | N | 232.3 |